## Proton affinities, computed (gas phase, 298.15 K, from a machine-learned potential, ±1.8 kJ/mol)

### CCNCBr

ion formed: atom, proton affinity (kJ/mol)
CC[NH2+]CBr: N, 882.5

### CCNCC(C)=O

CC[NH2+]CC(C)=O: N, 950.1

### CCNCC(F)(F)F

CC[NH2+]CC(F)(F)F: N, 895.0

### CCNCC1CC1

CC[NH2+]CC1CC1: N, 960.9

### CCNCCO

CC[NH2+]CCO: N, 959.0

### CCNCF

CC[NH2+]CF: N, 879.1

### CCNCN

CC[NH2+]CN: N, 957.4
CCNC[NH3+]: N, 927.0

### CCNCN(C)C

CCNC[NH+](C)C: N, 974.7
CC[NH2+]CN(C)C: N, 955.4